C60 fullerenes with a closed shell (from a machine-learned potential, ±0.17 eV), computed:

cage: C60 no. 1575, C60 no. 888, C60 no. 1595, C60 no. 1341, C60 no. 1563, C60 no. 624, C60 no. 342, C60 no. 1235, C60 no. 988, C60 no. 1264, C60 no. 443, C60 no. 11
pairs of pentagons that share an edge: 6, 6, 6, 7, 7, 7, 8, 8, 8, 9, 11, 13
roundness (shortest over longest axis): 0.74, 0.75, 0.75, 0.83, 0.76, 0.67, 0.63, 0.71, 0.68, 0.71, 0.66, 0.53
energy above the lowest C60 cage with a closed shell (eV): 5.98, 5.98, 6.22, 6.70, 6.92, 7.19, 8.07, 8.28, 8.42, 9.02, 9.69, 12.43

Isomers of C46 with a closed shell (±0.17 eV):

| cage | pairs of pentagons that share an edge | roundness (shortest over longest axis) | energy above the lowest C46 cage with a closed shell (eV) |
| --- | --- | --- | --- |
| C46 no. 108 | 8 | 0.85 | 0.08 |
| C46 no. 103 | 8 | 0.83 | 0.31 |
| C46 no. 99 | 8 | 0.78 | 0.41 |
| C46 no. 66 | 10 | 0.79 | 1.42 |
| C46 no. 72 | 10 | 0.75 | 2.25 |
| C46 no. 35 | 11 | 0.77 | 2.62 |
| C46 no. 82 | 11 | 0.81 | 2.72 |
| C46 no. 51 | 11 | 0.71 | 2.77 |
| C46 no. 43 | 11 | 0.68 | 2.96 |
| C46 no. 56 | 11 | 0.69 | 3.24 |
| C46 no. 30 | 11 | 0.70 | 3.28 |
| C46 no. 41 | 11 | 0.70 | 3.33 |
| C46 no. 58 | 11 | 0.72 | 3.58 |
| C46 no. 18 | 12 | 0.66 | 3.62 |
| C46 no. 38 | 12 | 0.71 | 4.07 |
| C46 no. 5 | 13 | 0.64 | 4.44 |
| C46 no. 113 | 11 | 0.70 | 4.55 |
| C46 no. 48 | 12 | 0.64 | 4.56 |
| C46 no. 10 | 13 | 0.61 | 4.85 |
| C46 no. 9 | 14 | 0.59 | 5.64 |

Isomers of C58 with a closed shell (from a machine-learned potential, ±4 kcal/mol):

| cage | pairs of pentagons that share an edge | roundness (shortest over longest axis) | energy above the lowest C58 cage with a closed shell (kcal/mol) |
| --- | --- | --- | --- |
| C58 no. 1143 | 7 | 0.88 | 73.4 |
| C58 no. 928 | 7 | 0.79 | 77.4 |
| C58 no. 722 | 8 | 0.76 | 96.5 |
| C58 no. 376 | 9 | 0.67 | 116.2 |

Isomers of C60 with a closed shell (machine-learned potential, ±0.17 eV):

cage	pairs of pentagons that share an edge	roundness (shortest over longest axis)	energy above the lowest C60 cage with a closed shell (eV)
C60 no. 1597	6	0.81	5.44
C60 no. 1771	6	0.77	5.94
C60 no. 780	6	0.73	6.25
C60 no. 1316	7	0.76	6.57
C60 no. 1554	6	0.73	6.86
C60 no. 539	7	0.69	6.94
C60 no. 1686	7	0.85	6.99
C60 no. 1282	7	0.77	7.02
C60 no. 1532	7	0.74	7.29
C60 no. 553	8	0.71	7.32
C60 no. 267	9	0.70	7.88
C60 no. 812	8	0.70	8.61
C60 no. 601	9	0.69	8.87
C60 no. 1072	9	0.65	9.08
C60 no. 207	9	0.61	9.83
C60 no. 174	10	0.62	9.95
C60 no. 167	11	0.67	10.43
C60 no. 23	13	0.56	11.71
C60 no. 139	11	0.57	12.82
C60 no. 18	14	0.49	14.06